# Proton affinities (calculated, gas phase, 298.15 K, machine-learned potential, ±0.6 kcal/mol)

## C1CC2COSC2C1

ion formed,atom,proton affinity (kcal/mol)
C1CC2CO[SH+]C2C1,S,203.9
C1CC2C[OH+]SC2C1,O,190.7

## O=C1CC(F)CN1CO

ion formed,atom,proton affinity (kcal/mol)
OCN1CC(F)CC1=[OH+],O,210.8

## CP(CC(F)(F)F)c1cccnc1

ion formed,atom,proton affinity (kcal/mol)
CP(CC(F)(F)F)c1ccc[nH+]c1,N,223.6
C[PH+](CC(F)(F)F)c1cccnc1,P,216.3

## C#Cc1ccc2nc(SC)[nH]c2c1

ion formed,atom,proton affinity (kcal/mol)
C#Cc1ccc2[nH+]c(SC)[nH]c2c1,N,227.2
C#Cc1ccc2nc([SH+]C)[nH]c2c1,S,190.7

## NC(CO)C(=O)NCC(F)(F)F

ion formed,atom,proton affinity (kcal/mol)
[NH3+]C(CO)C(=O)NCC(F)(F)F,N,217.6
NC(CO)C(=[OH+])NCC(F)(F)F,O,215.2

## CC(=O)CNC(=O)c1cccc(C#N)c1

ion formed,atom,proton affinity (kcal/mol)
CC(=O)CNC(=[OH+])c1cccc(C#N)c1,O,211.6
CC(=O)CNC(=O)c1cccc(C#[NH+])c1,N,195.6